**Isomers, calculated (gas phase, 298.15 K)**

C12H10N2O (±3 kJ/mol):

| isomer | relative enthalpy (kJ/mol) |
| --- | --- |
| N#Cc1ccc(CC=C=CC(N)=O)cc1 | 0.0 |
| c1cc([C@@H]2O[C@H]2c2ccncc2)ccn1 | 23.4 |
| N#Cc1ccc([C@@H]2[C@H]3[C@H](C(N)=O)[C@@H]23)cc1 | 48.2 |
| CC(=O)N[C@@H]1C=C1c1ccc(C#N)cc1 | 72.0 |

C12H20N3O3PS2 (±4 kJ/mol):

| isomer | relative enthalpy (kJ/mol) |
| --- | --- |
| CP(C)[C@@H]1NC[C@@H]([C@H](O)c2nccnc2S)[C@@H]1S(C)(=O)=O | 0.0 |
| CN(C)c1cc([C@@H](S)P(C)C)c(S(N)(=O)=O)cc1/C=N/O | 118.7 |

C11H20N2O4 (±1.1 kJ/mol):

| isomer | relative enthalpy (kJ/mol) |
| --- | --- |
| CC(C)(CC(=O)O)[C@@H]1CCNCC[C@H]1[N+](=O)[O-] | 0.0 |
| CC(C)(CC(=O)O)[C@@H]1CCNCC[C@@H]1[N+](=O)[O-] | 9.6 |

C8H11NO5 (±1 kJ/mol):

| isomer | relative enthalpy (kJ/mol) |
| --- | --- |
| COC(=O)[C@@H]1C[C@@H](NC(C)=O)C(=O)O1 | 0.0 |
| COC(=O)[C@@H]1C[C@H](NC(C)=O)C(=O)O1 | 5.1 |

C7H12N4O (±0.9 kJ/mol):

| isomer | relative enthalpy (kJ/mol) |
| --- | --- |
| C[C@@H](c1ccncn1)[C@@H](O)NN | 0.0 |
| C[C@@H](c1ccncn1)[C@H](O)NN | 3.3 |

C4H10O3Si (±0.8 kJ/mol):

| isomer | relative enthalpy (kJ/mol) |
| --- | --- |
| O=CC[C@@H](O)[C@@H](O)[SiH3] | 0.0 |
| O=CC[C@@H](O)[C@H](O)[SiH3] | 0.2 |